Calculated vibrations (gas phase, harmonic)

COC(CNC(C)=O)(OC)P(C)C, C8H18NO3P

Frequencies (harmonic, cm-1): 32, 43, 58, 81, 89, 105, 144, 157, 172, 199, 202, 226, 232, 240, 254, 278, 290, 297, 345, 374, 401, 409, 490, 507, 591, 630, 648, 678, 700, 726, 847, 851, 879, 910, 937, 979, 1002, 1012, 1060, 1095, 1102, 1134, 1149, 1170, 1180, 1186, 1223, 1233, 1272, 1299, 1316, 1334, 1388, 1407, 1464, 1467, 1473, 1476, 1478, 1480, 1489, 1497, 1504, 1505, 1515, 1520, 1524, 1560, 1740, 3020, 3028, 3032, 3041, 3052, 3056, 3093, 3106, 3115, 3126, 3133, 3136, 3143, 3145, 3147, 3150, 3162, 3651
Zero-point energy: 691.4 kJ/mol
Entropy at 298.15 K (vibrations below 60 cm^-1 counted as 60): 548.7 J/(mol K)
Rotational constants (GHz): 0.959, 0.490, 0.444

COC(CNC(C)=O)(OC)[S@@](C)=O, C7H15NO4S

Frequencies (harmonic, cm-1): 42, 54, 76, 92, 105, 113, 156, 172, 188, 193, 205, 221, 233, 273, 301, 312, 335, 361, 363, 388, 422, 500, 565, 630, 655, 687, 702, 713, 838, 910, 954, 964, 1005, 1018, 1044, 1062, 1076, 1108, 1136, 1163, 1184, 1192, 1200, 1226, 1256, 1280, 1314, 1333, 1392, 1408, 1454, 1462, 1464, 1476, 1481, 1484, 1495, 1502, 1506, 1516, 1541, 1561, 1736, 3041, 3044, 3056, 3058, 3095, 3112, 3132, 3137, 3153, 3154, 3159, 3161, 3162, 3178, 3613
Zero-point energy: 604.4 kJ/mol
Entropy at 298.15 K (vibrations below 60 cm^-1 counted as 60): 527.2 J/(mol K)
Rotational constants (GHz): 0.964, 0.581, 0.456

COC(CO)(CBr)OC, C5H11BrO3

Frequencies (harmonic, cm-1): 76, 86, 104, 141, 150, 178, 202, 238, 258, 290, 364, 374, 423, 433, 594, 612, 707, 761, 851, 912, 1060, 1062, 1090, 1104, 1152, 1184, 1187, 1199, 1215, 1226, 1254, 1286, 1320, 1388, 1446, 1470, 1473, 1486, 1500, 1507, 1509, 1514, 1526, 3022, 3036, 3042, 3108, 3113, 3119, 3131, 3150, 3153, 3186, 3809
Zero-point energy: 435.3 kJ/mol
Entropy at 298.15 K (vibrations below 60 cm^-1 counted as 60): 438.2 J/(mol K)
Rotational constants (GHz): 1.678, 0.663, 0.612

COC(CO)(CC(C)=O)OC, C7H14O4

Frequencies (harmonic, cm-1): 54, 102, 105, 128, 146, 161, 166, 187, 208, 239, 256, 294, 364, 370, 418, 451, 490, 560, 582, 631, 668, 764, 839, 874, 922, 983, 1022, 1084, 1093, 1096, 1122, 1155, 1183, 1186, 1190, 1214, 1227, 1251, 1264, 1324, 1346, 1396, 1414, 1456, 1468, 1471, 1478, 1483, 1486, 1498, 1509, 1512, 1521, 1526, 1754, 3026, 3033, 3036, 3043, 3078, 3095, 3106, 3117, 3117, 3143, 3146, 3147, 3168, 3734
Zero-point energy: 560.3 kJ/mol
Entropy at 298.15 K (vibrations below 60 cm^-1 counted as 60): 462.9 J/(mol K)
Rotational constants (GHz): 1.365, 0.883, 0.773

COC(CO)(CCC(=O)O)OC, C7H14O5

Frequencies (harmonic, cm-1): 31, 47, 81, 102, 106, 126, 144, 178, 198, 222, 261, 286, 297, 350, 385, 422, 459, 497, 529, 564, 626, 653, 661, 766, 790, 900, 905, 969, 1058, 1091, 1097, 1107, 1116, 1157, 1175, 1182, 1188, 1208, 1214, 1222, 1242, 1297, 1310, 1349, 1367, 1399, 1433, 1442, 1469, 1472, 1479, 1486, 1506, 1511, 1518, 1522, 1525, 1817, 3029, 3032, 3047, 3061, 3082, 3103, 3104, 3105, 3123, 3136, 3144, 3144, 3774, 3821
Zero-point energy: 575.5 kJ/mol
Entropy at 298.15 K (vibrations below 60 cm^-1 counted as 60): 491.8 J/(mol K)
Rotational constants (GHz): 1.329, 0.505, 0.492

COC(CO)(COC(C)=O)OC, C7H14O5

Frequencies (harmonic, cm-1): 40, 51, 83, 101, 121, 132, 159, 182, 187, 208, 232, 271, 302, 330, 351, 386, 455, 516, 525, 591, 612, 656, 675, 769, 856, 895, 949, 1005, 1074, 1083, 1090, 1101, 1110, 1123, 1182, 1182, 1192, 1214, 1227, 1250, 1294, 1304, 1358, 1397, 1414, 1430, 1461, 1469, 1479, 1480, 1487, 1491, 1497, 1510, 1515, 1523, 1527, 1779, 3019, 3027, 3031, 3068, 3096, 3101, 3103, 3116, 3143, 3144, 3144, 3169, 3185, 3744
Zero-point energy: 574.1 kJ/mol
Entropy at 298.15 K (vibrations below 60 cm^-1 counted as 60): 490.2 J/(mol K)
Rotational constants (GHz): 1.433, 0.621, 0.577